Calculated positions (Å) and forces (eV/Å, ±0.009), distorted molecules. Atoms in the order of the SMILES, hydrogens last

# O=[N+]([O-])c1ccc(C[C@H](O)[C@@H](O)B(O)O)cc1

Energy above the relaxed shape: 1.831 eV

atom x y z Fx Fy Fz
O1 -5.362 -1.622 0.242 0.095 1.802 -1.216
N2 -4.918 -0.625 -0.309 -2.546 1.779 -2.040
O3 -5.756 0.345 -1.245 3.336 -3.863 3.729
C4 -3.502 -0.303 -0.090 -0.829 0.358 -0.496
C5 -2.971 0.824 -0.698 0.108 0.135 -0.068
C6 -1.632 1.119 -0.487 -0.056 -0.010 0.005
C7 -0.833 0.307 0.322 0.029 0.024 -0.024
C8 0.630 0.599 0.489 0.001 0.003 0.027
C9 1.443 0.067 -0.691 -0.013 -0.013 -0.025
O10 1.324 -1.348 -0.820 -0.001 0.015 0.004
C11 2.938 0.336 -0.531 0.018 0.027 0.017
O12 3.194 1.745 -0.514 -0.009 -0.012 -0.021
B13 3.559 -0.290 0.805 0.020 0.016 -0.009
O14 4.379 0.461 1.576 -0.012 -0.013 -0.003
O15 3.287 -1.561 1.185 -0.012 -0.015 0.005
C16 -1.405 -0.818 0.919 -0.088 -0.037 0.002
C17 -2.745 -1.133 0.720 0.024 -0.091 0.058
H18 -3.601 1.446 -1.314 -0.070 -0.040 0.005
H19 -1.203 1.999 -0.948 -0.006 -0.007 0.001
H20 0.803 1.673 0.560 -0.008 -0.008 -0.005
H21 1.000 0.137 1.406 -0.004 -0.003 0.002
H22 1.085 0.548 -1.610 -0.001 -0.003 0.003
H23 0.391 -1.571 -0.894 0.002 -0.008 -0.006
H24 3.436 -0.128 -1.389 -0.005 -0.001 0.000
H25 3.154 2.084 -1.411 0.000 -0.004 0.017
H26 4.462 1.341 1.200 0.000 0.005 -0.005
H27 2.652 -1.962 0.582 0.011 0.003 0.006
H28 -0.799 -1.448 1.557 -0.013 0.000 -0.001
H29 -3.201 -1.995 1.177 0.026 -0.036 0.037

# CN(COc1ccccc1)C(=O)CCCO

Energy above the relaxed shape: 2.136 eV

atom x y z Fx Fy Fz
C1 2.890 -1.192 -0.551 -2.391 2.586 -3.001
N2 2.068 -0.585 0.465 -1.283 -0.485 0.679
C3 1.325 0.607 0.079 0.951 0.223 1.594
O4 0.347 0.267 -0.796 -2.904 -0.441 -2.971
C5 -0.507 1.253 -1.374 4.092 2.707 4.790
C6 -1.461 0.926 -2.237 2.518 -7.232 0.827
C7 -2.274 1.789 -2.688 -4.767 8.144 -1.556
C8 -2.214 3.239 -2.267 0.142 -2.583 -1.199
C9 -1.173 3.594 -1.376 -2.803 1.192 -2.303
C10 -0.376 2.616 -0.904 3.090 -2.101 0.773
C11 1.567 -1.463 1.446 1.063 -0.377 -1.471
O12 1.940 -2.641 1.488 -0.167 1.050 -0.163
C13 0.578 -0.935 2.394 -1.000 -0.190 1.138
C14 -0.880 -1.213 1.930 -0.148 2.305 -1.232
C15 -1.070 -2.545 1.227 -2.511 1.648 2.832
O16 -0.730 -3.540 2.092 2.963 -2.330 0.822
H17 2.391 -1.860 -1.289 -0.397 0.762 0.411
H18 3.376 -0.361 -1.097 -0.090 -0.619 0.190
H19 3.545 -1.799 -0.142 3.422 -2.508 2.234
H20 0.856 1.064 0.961 0.469 -0.010 -0.085
H21 2.013 1.303 -0.388 0.340 0.194 0.059
H22 -1.494 -0.175 -2.425 -0.285 1.005 -0.347
H23 -3.085 1.579 -3.362 -0.018 -0.360 -0.173
H24 -2.924 3.926 -2.801 0.982 -0.578 0.972
H25 -1.030 4.652 -1.202 0.172 -0.140 0.473
H26 0.528 2.940 -0.292 -1.444 -0.745 -0.684
H27 0.707 -1.492 3.317 0.206 -0.118 0.075
H28 0.790 0.103 2.640 -0.353 0.066 -0.074
H29 -1.177 -0.423 1.195 0.331 -0.400 0.299
H30 -1.601 -1.034 2.744 0.522 -0.595 -0.017
H31 -2.152 -2.633 1.125 -0.102 -0.068 -0.427
H32 -0.660 -2.554 0.289 1.469 -0.256 -2.327
H33 0.283 -3.618 2.117 -2.073 0.253 -0.139

# Clc1ccc([C@H]2CC[C@H](Br)C2)cc1

Energy above the relaxed shape: 2.223 eV

atom x y z Fx Fy Fz
Cl1 -0.234 2.562 -4.637 0.005 -0.003 0.020
C2 -0.261 1.832 -3.067 0.019 -0.014 -0.020
C3 0.437 0.649 -2.851 -0.013 0.004 0.035
C4 0.405 0.065 -1.593 0.003 0.020 -0.015
C5 -0.315 0.642 -0.543 0.026 -0.013 -0.045
C6 -0.347 0.004 0.820 -1.669 -1.384 -1.540
C7 -0.798 -1.484 0.831 -1.282 -0.659 -0.295
C8 0.251 -2.249 1.656 -0.622 -1.548 0.507
C9 0.956 -1.181 2.474 -0.444 -2.844 0.647
Br10 -0.125 -0.711 4.044 0.111 0.177 -0.323
C11 0.953 -0.286 1.376 2.917 10.004 3.982
C12 -1.000 1.829 -0.789 -0.010 -0.028 0.041
C13 -0.979 2.431 -2.044 -0.026 0.014 0.000
H14 0.992 0.198 -3.660 0.006 -0.006 -0.013
H15 0.947 -0.858 -1.431 -0.003 0.003 -0.012
H16 -1.035 0.577 1.441 0.460 -0.003 0.283
H17 -1.784 -1.567 1.286 -0.032 -0.123 -0.005
H18 -0.874 -1.882 -0.179 -0.008 -0.040 0.007
H19 -0.169 -3.046 2.264 -0.147 -0.160 -0.106
H20 1.001 -2.693 0.995 -0.013 0.000 0.051
H21 1.913 -1.485 2.887 -0.031 0.172 -0.163
H22 1.812 -0.217 0.791 1.174 -0.834 -1.435
H23 1.262 0.943 2.005 -0.437 -2.727 -1.621
H24 -1.564 2.293 0.009 0.007 0.011 0.008
H25 -1.514 3.351 -2.229 0.007 -0.019 0.009